# Effects of one substituent, calculated (isolated molecules, 298.15 K, ±2 kJ/mol)

## Bond dissociation enthalpy

| substituent | molecule | product | bond dissociation enthalpy (kJ/mol) |
| --- | --- | --- | --- |
| acetyl | CC(=O)C(O)Cl | CC(=O)[C](O)Cl + [H] | 347 |
| phenyl | OC(Cl)c1ccccc1 | O[C](Cl)c1ccccc1 + [H] | 357 |
| 4-methoxyphenyl | COc1ccc(C(O)Cl)cc1 | COc1ccc([C](O)Cl)cc1 + [H] | 360 |
| methoxycarbonyl | COC(=O)C(O)Cl | COC(=O)[C](O)Cl + [H] | 365 |
| ethyl | CCC(O)Cl | CC[C](O)Cl + [H] | 397 |
| dimethylamino | CN(C)C(O)Cl | CN(C)[C](O)Cl + [H] | 399 |
| methoxymethyl | COCC(O)Cl | COC[C](O)Cl + [H] | 400 |
| 2-oxopropyl | CC(=O)CC(O)Cl | CC(=O)C[C](O)Cl + [H] | 400 |
| carboxymethyl | O=C(O)CC(O)Cl | O=C(O)C[C](O)Cl + [H] | 402 |
| methoxy | COC(O)Cl | CO[C](O)Cl + [H] | 405 |
| aminomethyl | NCC(O)Cl | NC[C](O)Cl + [H] | 405 |
| trifluoromethoxy | OC(Cl)OC(F)(F)F | O[C](Cl)OC(F)(F)F + [H] | 412 |

| substituent | molecule | product | bond dissociation enthalpy (kJ/mol) |
| --- | --- | --- | --- |
| dimethylamino | CN(C)c1ccc2ccc(C=O)nc2c1 | CN(C)c1c[c]c2ccc(C=O)nc2c1 + [H] | 472 |
| isopropyl | CC(C)c1ccc2ccc(C=O)nc2c1 | CC(C)c1c[c]c2ccc(C=O)nc2c1 + [H] | 472 |
| ethyl | CCc1ccc2ccc(C=O)nc2c1 | CCc1c[c]c2ccc(C=O)nc2c1 + [H] | 473 |
| acetyl | CC(=O)c1ccc2ccc(C=O)nc2c1 | CC(=O)c1c[c]c2ccc(C=O)nc2c1 + [H] | 473 |
| H | O=Cc1ccc2ccccc2n1 | O=Cc1ccc2[c]cccc2n1 + [H] | 473 |
| mercapto | O=Cc1ccc2ccc(S)cc2n1 | O=Cc1ccc2[c]cc(S)cc2n1 + [H] | 474 |
| formyl | O=Cc1ccc2ccc(C=O)nc2c1 | O=Cc1c[c]c2ccc(C=O)nc2c1 + [H] | 474 |
| carbamoyl | NC(=O)c1ccc2ccc(C=O)nc2c1 | NC(=O)c1c[c]c2ccc(C=O)nc2c1 + [H] | 474 |
| carboxy | O=Cc1ccc2ccc(C(=O)O)cc2n1 | O=Cc1ccc2[c]cc(C(=O)O)cc2n1 + [H] | 475 |
| acetoxy | CC(=O)Oc1ccc2ccc(C=O)nc2c1 | CC(=O)Oc1c[c]c2ccc(C=O)nc2c1 + [H] | 475 |
| methylsulfonyl | CS(=O)(=O)c1ccc2ccc(C=O)nc2c1 | CS(=O)(=O)c1c[c]c2ccc(C=O)nc2c1 + [H] | 475 |
| nitro | O=Cc1ccc2ccc([N+](=O)[O-])cc2n1 | O=Cc1ccc2[c]cc([N+](=O)[O-])cc2n1 + [H] | 476 |

## Proton affinity

| substituent | molecule | product | proton affinity (kJ/mol) |
| --- | --- | --- | --- |
| cyanomethyl | N#CCC(=O)CC=O | N#CCC(=[OH+])CC=O | 791 |
| acetyl | CC(=O)C(=O)CC=O | CC(=O)C(=[OH+])CC=O | 805 |
| H | O=CCC=O | O=CCC=[OH+] | 806 |
| fluoromethyl | O=CCC(=O)CF | O=CCC(=[OH+])CF | 812 |
| mercapto | O=CCC(=O)S | O=CCC(=[OH+])S | 827 |
| ethynyl | C#CC(=O)CC=O | C#CC(=[OH+])CC=O | 827 |
| carboxymethyl | O=CCC(=O)CC(=O)O | O=CCC(=[OH+])CC(=O)O | 843 |
| 4-pyridyl | O=CCC(=O)c1ccncc1 | O=CCC(=[OH+])c1ccncc1 | 844 |
| 4-cyanophenyl | N#Cc1ccc(C(=O)CC=O)cc1 | N#Cc1ccc(C(=[OH+])CC=O)cc1 | 845 |
| tert-butyl | CC(C)(C)C(=O)CC=O | CC(C)(C)C(=[OH+])CC=O | 860 |
| phenyl | O=CCC(=O)c1ccccc1 | O=CCC(=[OH+])c1ccccc1 | 879 |
| 2-furyl | O=CCC(=O)c1ccco1 | O=CCC(=[OH+])c1ccco1 | 886 |